Deprotonation enthalpies, calculated (isolated molecules, 298.15 K, from a machine-learned potential, ±0.4 kcal/mol):

**FCSCS**

ion formed	atom	deprotonation enthalpy (kcal/mol)
FCSC[S-]	S	341.3

**N#CCCSCCCO**

ion formed	atom	deprotonation enthalpy (kcal/mol)
N#C[CH-]CSCCCO	C	353.4
N#CCCSCCC[O-]	O	358.8

**N#CCCSCCN**

ion formed	atom	deprotonation enthalpy (kcal/mol)
N#C[CH-]CSCCN	C	363.5
N#CCCSCC[NH-]	N	376.2

**N#CCCSCN**

ion formed	atom	deprotonation enthalpy (kcal/mol)
N#C[CH-]CSCN	C	360.0

**N#CCSCBr**

ion formed	atom	deprotonation enthalpy (kcal/mol)
N#C[CH-]SCBr	C	348.6

**N#CCSCC(=O)O**

ion formed	atom	deprotonation enthalpy (kcal/mol)
N#CCSCC(=O)[O-]	O	330.0
N#CCS[CH-]C(=O)O	C	344.1
N#C[CH-]SCC(=O)O	C	346.0

**N#CCSCC(N)=O**

ion formed	atom	deprotonation enthalpy (kcal/mol)
N#C[CH-]SCC(N)=O	C	344.9
N#CCSCC([NH-])=O	N	345.3
N#CCS[CH-]C(N)=O	C	348.2

**N#CCSCC=O**

ion formed	atom	deprotonation enthalpy (kcal/mol)
N#CCS[CH-]C=O	C	341.0
N#C[CH-]SCC=O	C	348.6